Calculated positions (Å), a relaxed molecule. Atoms in the order of the SMILES, hydrogens last

21
C7H12OS
C 2.129 2.500 1.443
C 1.174 1.636 1.103
C 1.380 0.150 1.022
C 1.243 -0.332 -0.392
C 0.331 -1.183 -0.874
C -0.755 -1.826 -0.082
S -2.252 -0.795 0.112
C -2.563 -0.499 -1.631
O -1.819 0.504 0.682
H 1.936 3.562 1.485
H 3.127 2.165 1.699
H 0.177 1.978 0.853
H 2.380 -0.093 1.388
H 0.650 -0.341 1.665
H 1.967 0.075 -1.089
H 0.358 -1.416 -1.931
H -1.097 -2.761 -0.528
H -0.462 -2.030 0.948
H -1.714 0.036 -2.052
H -2.731 -1.447 -2.140
H -3.456 0.118 -1.683

Bonds of each atom but hydrogen, with their lengths:
C1: C2 1.332, H10 1.080, H11 1.083
C2: C1 1.332, C3 1.502, H12 1.083
C3: C2 1.502, C4 1.500, H13 1.092, H14 1.090
C4: C3 1.500, C5 1.337, H15 1.084
C5: C4 1.337, C6 1.490, H16 1.083
C6: C5 1.490, S7 1.828, H17 1.091, H18 1.090
S7: C6 1.828, C8 1.795, O9 1.483
C8: S7 1.795, H19 1.088, H20 1.089, H21 1.087
O9: S7 1.483

Double bonds: C1=C2, C4=C5, S7=O9

SMILES: C=CC/C=C\C[S@](C)=O